Computed tautomers (isolated molecules, 298.15 K, machine-learned potential, ±0.02 eV):

tautomer A: tautomer B; ΔH (A to B) (eV); ΔG (A to B) (eV)
- C=CNC(C=C)C(=O)OC: C=CC(N=CC)C(=O)OC; -0.069; -0.103
- C=CNC(C=C)C(=O)OC: C=CNC(C=C)=C(O)OC; 0.811; 0.803
- C=CNC(C=C)C(=O)OC: C=CC(N=CC)=C(O)OC; 0.555; 0.537